Bond dissociation enthalpies (calculated, isolated molecules, 298.15 K, some bonds left out, from a machine-learned potential, ±0.5 kcal/mol):

C#CCCC(=O)OO:

bond: radicals formed | bond dissociation enthalpy (kcal/mol)
- C-H: [C]#CCCC(=O)OO + hydrogen atom ([H]) | 133.5
- C-C: [C]#C + [CH2]CC(=O)OO | 124.7
- O-H: C#CCCC(=O)O[O] + hydrogen atom ([H]) | 97.0
- C-H: C#CC[CH]C(=O)OO + hydrogen atom ([H]) | 95.2
- C-H: C#C[CH]CC(=O)OO + hydrogen atom ([H]) | 89.7
- C-O: C#CCC[C]=O + [O]O | 82.1
- C-C: C#C[CH2] + [CH2]C(=O)OO | 74.6
- O-O: C#CCCC([O])=O + hydroxyl radical ([OH]) | 46.2

O=CCCO:

- O-H: [O]CCC=O + hydrogen atom ([H]) | 107.6
- C-O: [CH2]CC=O + hydroxyl radical ([OH]) | 95.7
- C-H: O=CC[CH]O + hydrogen atom ([H]) | 95.0
- C-H: O=C[CH]CO + hydrogen atom ([H]) | 92.7
- C-H: O=[C]CCO + hydrogen atom ([H]) | 90.0
- C-C: formyl radical ([CH]=O) + [CH2]CO | 85.7
- C-C: [CH2]C=O + [CH2]O | 81.6

CC(N)=CCl:

- C-H: CC(N)=[C]Cl + hydrogen atom ([H]) | 113.3
- C-N: C[C]=CCl + amino radical ([NH2]) | 102.8
- C-C: methyl radical ([CH3]) + N[C]=CCl | 100.7
- C-Cl: [CH]=C(C)N + chlorine atom ([Cl]) | 99.2
- C-H: [CH2]C(N)=CCl + hydrogen atom ([H]) | 92.0
- N-H: CC([NH])=CCl + hydrogen atom ([H]) | 88.8

CCC(=O)CCC=O:

- C-H: [CH2]CC(=O)CCC=O + hydrogen atom ([H]) | 101.7
- C-H: CCC(=O)[CH]CC=O + hydrogen atom ([H]) | 93.8
- C-H: CCC(=O)C[CH]C=O + hydrogen atom ([H]) | 92.4
- C-H: C[CH]C(=O)CCC=O + hydrogen atom ([H]) | 91.8
- C-H: CCC(=O)CC[C]=O + hydrogen atom ([H]) | 90.3
- C-C: ethyl radical ([CH2]C) + O=[C]CCC=O | 85.4
- C-C: [CH2]CC(=O)CC + formyl radical ([CH]=O) | 85.3
- C-C: CC[C]=O + [CH2]CC=O | 85.3
- C-C: methyl radical ([CH3]) + [CH2]C(=O)CCC=O | 85.1
- C-C: [CH2]C(=O)CC + [CH2]C=O | 79.1

C=CCC(N)CC=O:

- C-H: [CH]=CCC(N)CC=O + hydrogen atom ([H]) | 110.3
- C-H: C=[C]CC(N)CC=O + hydrogen atom ([H]) | 106.8
- N-H: C=CCC([NH])CC=O + hydrogen atom ([H]) | 101.3
- C-C: vinyl radical ([CH]=C) + [CH2]C(N)CC=O | 100.2
- C-H: C=CCC(N)[CH]C=O + hydrogen atom ([H]) | 90.8
- C-H: C=CC[C](N)CC=O + hydrogen atom ([H]) | 90.4
- C-H: C=CCC(N)C[C]=O + hydrogen atom ([H]) | 89.2
- C-N: C=CC[CH]CC=O + amino radical ([NH2]) | 86.9
- C-H: C=C[CH]C(N)CC=O + hydrogen atom ([H]) | 85.4
- C-C: [CH2]C(N)CC=C + formyl radical ([CH]=O) | 84.8
- C-C: C=CC[CH]N + [CH2]C=O | 75.7
- C-C: allyl radical ([CH2]C=C) + N[CH]CC=O | 67.4

OCCc1ccn[nH]1:

- C-H: OCCc1[c]cn[nH]1 + hydrogen atom ([H]) | 120.2
- C-H: OCCc1c[c]n[nH]1 + hydrogen atom ([H]) | 117.0
- C-C: [CH2]CO + [c]1ccn[nH]1 | 112.9
- O-H: [O]CCc1ccn[nH]1 + hydrogen atom ([H]) | 105.9
- N-H: OCCC1=CC=N[N]1 + hydrogen atom ([H]) | 105.1
- C-O: hydroxyl radical ([OH]) + [CH2]Cc1ccn[nH]1 | 96.4
- C-H: O[CH]Cc1ccn[nH]1 + hydrogen atom ([H]) | 96.2
- C-H: OC[CH]c1ccn[nH]1 + hydrogen atom ([H]) | 88.5
- C-C: [CH2]O + [CH2]c1ccn[nH]1 | 76.5